Calculated positions (Å) and forces (eV/Å, ±0.009), distorted molecules. Atoms in the order of the SMILES, hydrogens last

**CC(=O)C/C=C(\O)CB(O)O**

Energy above the relaxed shape: 0.31 eV

atom x y z Fx Fy Fz
C1 -2.53 -1.75 1.47 0.28 0.00 1.08
C2 -2.78 -0.45 0.79 -3.81 0.63 -1.19
O3 -3.90 -0.26 0.22 3.10 -0.41 1.36
C4 -1.75 0.63 0.86 0.31 -0.48 -0.42
C5 -0.34 0.11 0.70 -1.30 0.33 1.64
C6 0.33 0.19 -0.42 1.78 -0.25 -1.66
O7 -0.25 0.67 -1.54 0.14 0.67 -1.17
C8 1.75 -0.30 -0.58 -0.39 1.81 -0.47
B9 2.75 0.78 -1.21 -0.40 -0.40 1.09
O10 2.35 1.47 -2.31 -0.48 -0.51 0.02
O11 3.96 1.06 -0.66 0.53 0.01 0.20
H12 -3.40 -2.38 1.52 -0.35 0.07 -0.13
H13 -2.15 -1.61 2.51 -0.14 0.06 -0.76
H14 -1.77 -2.26 0.92 0.63 -0.43 -0.23
H15 -1.86 1.10 1.83 -0.04 0.21 0.24
H16 -1.97 1.34 0.07 -0.10 0.27 -0.05
H17 0.14 -0.30 1.56 0.25 -0.28 0.34
H18 0.44 1.00 -2.15 -0.64 -0.36 0.65
H19 1.75 -1.09 -1.29 -0.14 -1.14 -0.73
H20 2.06 -0.68 0.35 0.62 -0.44 0.95
H21 3.00 2.08 -2.63 0.46 0.49 -0.21
H22 4.20 0.60 0.15 -0.34 0.17 -0.53

**C/C(=C\c1ccc(C#N)cc1)OC(F)(F)F**

Energy above the relaxed shape: 0.52 eV

atom x y z Fx Fy Fz
C1 1.26 1.01 1.84 -0.25 -0.80 -1.24
C2 1.66 -0.01 0.73 4.51 3.54 8.63
C3 1.09 -0.40 -0.29 -3.12 -2.50 -6.13
C4 -0.27 -0.05 -0.70 -0.29 0.04 -0.22
C5 -1.34 0.04 0.20 0.07 -0.05 0.01
C6 -2.61 0.36 -0.23 0.02 0.00 -0.02
C7 -2.85 0.59 -1.59 -0.02 0.00 -0.02
C8 -4.17 0.92 -2.04 0.11 -0.03 0.03
N9 -5.23 1.18 -2.41 -0.09 0.03 -0.03
C10 -1.80 0.49 -2.51 -0.02 0.00 0.02
C11 -0.53 0.16 -2.06 0.05 0.00 0.07
O12 3.03 -0.40 1.03 -0.83 -0.09 -0.62
C13 3.18 -1.59 1.64 -0.06 0.28 -0.16
F14 2.76 -2.61 0.89 -0.05 -0.12 -0.04
F15 4.46 -1.76 1.90 0.03 -0.01 0.05
F16 2.49 -1.66 2.79 -0.01 -0.04 0.04
H17 2.06 1.73 2.00 0.08 -0.17 -0.21
H18 0.37 1.55 1.51 -0.05 0.13 0.13
H19 1.05 0.53 2.79 0.04 -0.13 -0.17
H20 1.66 -1.04 -0.95 -0.09 -0.08 -0.11
H21 -1.17 -0.18 1.25 0.00 0.01 -0.02
H22 -3.43 0.42 0.47 -0.01 0.00 0.01
H23 -1.99 0.65 -3.56 -0.01 0.01 -0.01
H24 0.28 0.07 -2.77 -0.01 0.00 0.00